## Electron affinities of radicals, computed (isolated molecules, 298.15 K, machine-learned potential, ±2 kJ/mol)

radical: anion, electron affinity (kJ/mol)
- [NH]Cc1ncccc1Cl: [NH-]Cc1ncccc1Cl, 108
- CC(C)[CH]S(C)=O: CC(C)[CH-]S(C)=O, 150
- [CH2]S(=O)CC(C)C: [CH2-]S(=O)CC(C)C, 174
- CN=C([CH]C(N)=O)OC: CN=C([CH-]C(N)=O)OC, 207
- CN=C(CC([NH])=O)OC: CN=C(CC([NH-])=O)OC, 302